## Conformers of Nc1nc2ccc(O)cc2[nH]1, computed (isolated molecules, atoms numbered as in the SMILES, hydrogens last, from a machine-learned potential, ±0.004 eV)

conformer	shape	ΔE (eV)
1	H12-N1-C2-N3 -136°; C6-C7-O8-H16 0°	0.000
2	H12-N1-C2-N3 135°; C6-C7-O8-H16 -180°	0.026